A distorted molecule, computed positions (Å) and forces (eV/Å, ±0.009). Atoms in the order of the SMILES, hydrogens last

**NC[C@@H](Cl)CC=O**

Energy above the relaxed shape: 2.58 eV

atom	x (Å)	y (Å)	z (Å)	Fx (eV/Å)	Fy (eV/Å)	Fz (eV/Å)
N1	-0.69	-0.03	-1.71	3.82	5.50	-2.31
C2	-0.50	1.08	-0.66	6.93	-8.39	1.75
C3	-0.55	0.14	0.67	-0.96	8.26	0.97
Cl4	-2.31	-0.09	0.85	-0.18	-0.98	0.44
C5	0.33	-0.98	0.83	-0.41	-2.17	-1.71
C6	1.79	-0.67	0.91	-1.53	-1.88	-0.14
O7	2.10	0.48	0.97	2.15	0.85	0.16
H8	-1.65	-0.18	-1.76	-1.96	-0.07	-0.76
H9	-0.30	0.66	-2.57	-1.99	-3.20	1.92
H10	0.67	1.32	-0.63	-2.49	-0.13	-0.60
H11	-1.00	1.93	-0.62	-3.14	3.71	0.07
H12	-0.28	0.97	1.49	-0.67	-1.98	-1.15
H13	-0.02	-1.48	1.71	0.19	-0.98	0.22
H14	0.18	-1.57	-0.12	0.23	-0.44	0.93
H15	2.40	-1.66	0.86	0.03	1.89	0.20

Bond to hydrogen, length, relaxed length, force on H away from its neighbour:
N1–H8 0.97 1.01 1.98
N1–H9 1.17 1.02 -3.96
C2–H10 1.19 1.10 -2.48
C2–H11 0.99 1.10 4.79
C3–H12 1.20 1.08 -2.31
C5–H13 1.07 1.10 0.58
C5–H14 1.13 1.09 -0.58
C6–H15 1.16 1.11 -1.60